# Calculated conformers of C=Cc1ccc2c(ccc3cnncc32)c1C#Cc1cc[nH]n1 (isolated molecules, atoms numbered as in the SMILES, hydrogens last, machine-learned potential, ±0.4 kJ/mol)

| conformer | shape | ΔE (kJ/mol) |
| --- | --- | --- |
| 1 | C1-C2-C3-C4 -17° | 0.00 |
| 2 | C1-C2-C3-C4 16° | 3.33 |
| 3 | C1-C2-C3-C4 -151° | 7.63 |